## Reaction thermochemistry, calculated (isolated molecules, 298.15 K, ±2 kJ/mol)

| reaction | type | reaction enthalpy (kJ/mol) |
| --- | --- | --- |
| C#CCC1CN=NN1 + methane (C) -> acetylene (C#C) + CCC1CN=NN1 | exchange of groups with methane | 31.5 |
| C#CCC1CN=NN1 + chlorine (ClCl) -> C#CC(Cl)C1CN=NN1 + hydrogen chloride (Cl) | chlorination of a saturated carbon | -109.9 |
| CC(C)CP[N+](=O)[O-] + methane (C) -> ethane (CC) + CCCP[N+](=O)[O-] | exchange of groups with methane | 16.2 |
| CC(C)CP[N+](=O)[O-] + chlorine (ClCl) -> CC(C)C(Cl)P[N+](=O)[O-] + hydrogen chloride (Cl) | chlorination of a saturated carbon | -113.1 |
| CSCC1CO1 + chlorine (ClCl) -> CSCC1(Cl)CO1 + hydrogen chloride (Cl) | chlorination of a saturated carbon | -132.8 |
| CSCC1CO1 + chlorine (ClCl) -> CSC(Cl)C1CO1 + hydrogen chloride (Cl) | chlorination of a saturated carbon | -115.7 |
| CCCNCC(C)C + chlorine (ClCl) -> CCCNC(Cl)C(C)C + hydrogen chloride (Cl) | chlorination of a saturated carbon | -155.1 |
| CCCNCC(C)C + methane (C) -> propane (CCC) + CCCNCC | exchange of groups with methane | 17.8 |
| NC1CCN(Cl)C1 + chlorine (ClCl) -> NC1(Cl)CCN(Cl)C1 + hydrogen chloride (Cl) | chlorination of a saturated carbon | -141.6 |
| NC1CCN(Cl)C1 + chlorine (ClCl) -> NC1CCN(Cl)C1Cl + hydrogen chloride (Cl) | chlorination of a saturated carbon | -136.3 |
| NC(=O)CC=CBr + hydrogen ([H][H]) -> NC(=O)CCCBr | hydrogenation of the C=C bond | -132.4 |
| NC(=O)CC=CBr + 1,3-butadiene (C=CC=C) -> NC(=O)CC1CC=CCC1Br | Diels-Alder reaction with 1,3-butadiene | -183.8 |
| C1NC2CCC2N1 + hydrogen ([H][H]) -> CC1NCNC1C | opening of the four-membered ring with hydrogen | -145.2 |
| C1NC2CCC2N1 + hydrogen ([H][H]) -> CCC1CNCN1 | opening of the four-membered ring with hydrogen | -132.9 |
| Nc1[nH]ncc1O + nitric acid (O[N+](=O)[O-]) -> Nc1[nH]nc([N+](=O)[O-])c1O + water (O) | nitration of the aromatic ring with nitric acid | -135.0 |
| Nc1[nH]ncc1O + chlorine (ClCl) -> Nc1[nH]nc(Cl)c1O + hydrogen chloride (Cl) | chlorination of the aromatic ring | -123.2 |
| CSCSSC + hydrogen ([H][H]) -> methanethiol (CS) + CSCS | cleavage of the disulfide with hydrogen | -15.6 |
| CSCSSC + chlorine (ClCl) -> CSSCSCCl + hydrogen chloride (Cl) | chlorination of a saturated carbon | -115.1 |
| CC(C)(C)CSCO + chlorine (ClCl) -> CC(C)(CCl)CSCO + hydrogen chloride (Cl) | chlorination of a saturated carbon | -118.1 |
| CC(C)(C)CSCO + chlorine (ClCl) -> CC(C)(C)CSC(O)Cl + hydrogen chloride (Cl) | chlorination of a saturated carbon | -129.5 |
| C=CCC(CC#N)=NO + hydrogen bromide (Br) -> CC(Br)CC(CC#N)=NO | addition of hydrogen bromide to the C=C bond | -79.7 |
| C=CCC(CC#N)=NO + hydrogen ([H][H]) -> CCCC(CC#N)=NO | hydrogenation of the C=C bond | -127.0 |